Conformers of CC(=O)N[C@H]1CC[C@]2(Cl)CSCS[C@H]12 (calculated, isolated molecules, atoms numbered as in the SMILES, hydrogens last, ±0.4 kJ/mol):

conformer	shape	relative energy (kJ/mol)
1	C1-C2-N4-C5 172°; C2-N4-C5-C6 141°	0.0
2	C1-C2-N4-C5 -179°; C2-N4-C5-C6 130°; C7 on C8 axial; Cl9 on C8 equatorial; C5 on C14 equatorial	0.7
3	C1-C2-N4-C5 172°; C2-N4-C5-C6 78°	7.1
4	C1-C2-N4-C5 172°; C2-N4-C5-C6 140°; C7 on C8 equatorial; Cl9 on C8 axial; C5 on C14 axial	8.4
5	C1-C2-N4-C5 172°; C2-N4-C5-C6 163°	11.8